Deprotonation enthalpies, calculated (gas phase, 298.15 K, from a machine-learned potential, ±0.02 eV):

O=[N+]([O-])c1ccc(CO)nn1

| ion formed | atom | deprotonation enthalpy (eV) |
| --- | --- | --- |
| O=[N+]([O-])c1ccc(C[O-])nn1 | O | 15.279 |

CC(=O)NC1CC(=O)N(C)C1

| ion formed | atom | deprotonation enthalpy (eV) |
| --- | --- | --- |
| CC(=O)[N-]C1CC(=O)N(C)C1 | N | 15.156 |
| CC(=O)NC1[CH-]C(=O)N(C)C1 | C | 15.761 |
| [CH2-]C(=O)NC1CC(=O)N(C)C1 | C | 15.984 |

NCc1ncccc1N

| ion formed | atom | deprotonation enthalpy (eV) |
| --- | --- | --- |
| [NH-]c1cccnc1CN | N | 15.569 |